# Computed reaction enthalpies from bond strengths (gas phase, 298.15 K, bond dissociation enthalpies in kcal/mol, ±0.6 kcal/mol)

CCC1C=CC(Cc2ccccc2)C=C1 + CCl (chloromethane) → C (methane) + CC(Cl)C1C=CC(Cc2ccccc2)C=C1: ΔH -8.5 kcal/mol
  broken: H-C in CCC1C=CC(Cc2ccccc2)C=C1 99.1, C-Cl in CCl (chloromethane) 83.6
  formed: H-C in C (methane) 104.7, C-Cl in CC(Cl)C1C=CC(Cc2ccccc2)C=C1 86.5